Tautomers, calculated (isolated molecules, 298.15 K, from a machine-learned potential, ±0.03 eV):

{"tautomer_a": "O=CC(CF)c1ccc(Cl)cc1", "tautomer_b": "OC=C(CF)c1ccc(Cl)cc1", "delta_h_a_to_b_ev": 0.156, "delta_g_a_to_b_ev": 0.181, "b_at_equilibrium": "<1"}
{"tautomer_a": "O=CC(CO)c1ccncc1", "tautomer_b": "OC=C(CO)c1ccncc1", "delta_h_a_to_b_ev": 0.208, "delta_g_a_to_b_ev": 0.228, "b_at_equilibrium": "<1"}
{"tautomer_a": "O=CC(CO)c1ccncc1", "tautomer_b": "O=CC(CO)=C1C=CNC=C1", "delta_h_a_to_b_ev": 0.513, "delta_g_a_to_b_ev": 0.510, "b_at_equilibrium": "<1"}
{"tautomer_a": "O=CC(COC(F)(F)F)c1ccncc1", "tautomer_b": "O=CC(COC(F)(F)F)=C1C=CNC=C1", "delta_h_a_to_b_ev": 0.386, "delta_g_a_to_b_ev": 0.397, "b_at_equilibrium": "<1"}
{"tautomer_a": "O=CC(COC(F)(F)F)c1ccncc1", "tautomer_b": "OC=C(COC(F)(F)F)c1ccncc1", "delta_h_a_to_b_ev": 0.180, "delta_g_a_to_b_ev": 0.205, "b_at_equilibrium": "<1"}
{"tautomer_a": "O=CC(Cc1ccc(F)cc1)C(=O)O", "tautomer_b": "O=CC(Cc1ccc(F)cc1)=C(O)O", "delta_h_a_to_b_ev": 0.202, "delta_g_a_to_b_ev": 0.254, "b_at_equilibrium": "<1"}
{"tautomer_a": "O=CC(Cc1ccc(F)cc1)C(=O)O", "tautomer_b": "O=C(O)C(=CO)Cc1ccc(F)cc1", "delta_h_a_to_b_ev": -0.145, "delta_g_a_to_b_ev": -0.096, "b_at_equilibrium": 98}